Computed positions (Å), relaxed molecules. Atoms in the order of the SMILES, hydrogens last

O[C@H](C[C@@H]1CO1)[C@@H](O)[SiH3]:

atom,x (Å),y (Å),z (Å)
O1,1.068,1.017,0.325
C2,0.147,0.233,-0.424
C3,-0.928,-0.374,0.465
C4,-1.868,0.630,1.079
C5,-2.313,1.849,0.409
O6,-1.317,1.910,1.442
C7,0.982,-0.807,-1.146
O8,1.844,-0.155,-2.089
Si9,2.088,-1.901,-0.057
H10,0.544,1.656,0.825
H11,-0.316,0.855,-1.201
H12,-1.524,-1.086,-0.114
H13,-0.446,-0.934,1.268
H14,-2.526,0.230,1.843
H15,-3.265,2.286,0.683
H16,-1.952,2.085,-0.583
H17,0.316,-1.435,-1.741
H18,2.296,0.538,-1.599
H19,3.225,-1.109,0.441
H20,2.589,-2.999,-0.906
H21,1.355,-2.493,1.084

C=CO[C@@H](Br)/C=C\C=O:

atom,x (Å),y (Å),z (Å)
C1,0.323,-2.807,-0.083
C2,1.150,-2.023,-0.767
O3,1.297,-0.667,-0.656
C4,0.426,0.004,0.182
Br5,0.965,-0.201,2.084
C6,0.527,1.451,-0.131
C7,-0.475,2.340,-0.084
C8,-1.866,2.035,0.303
O9,-2.248,0.971,0.743
H10,0.326,-3.861,-0.308
H11,-0.335,-2.454,0.695
H12,1.828,-2.401,-1.517
H13,-0.584,-0.388,0.150
H14,1.519,1.771,-0.426
H15,-0.273,3.367,-0.352
H16,-2.578,2.865,0.170

Double bonds: C1=C2, C6=C7, C8=O9

CC#C[C@@H]1CC[C@@H]1CN:

atom,x (Å),y (Å),z (Å)
C1,-1.796,2.490,-1.919
C2,-0.875,1.444,-1.483
C3,-0.102,0.586,-1.127
C4,0.788,-0.480,-0.697
C5,0.260,-1.937,-0.743
C6,1.017,-2.214,0.572
C7,1.088,-0.689,0.823
C8,-0.004,-0.193,1.758
N9,-0.051,1.248,1.969
H10,-2.105,3.109,-1.077
H11,-1.326,3.135,-2.659
H12,-2.690,2.057,-2.364
H13,1.730,-0.414,-1.243
H14,-0.819,-1.960,-0.606
H15,0.520,-2.525,-1.621
H16,1.999,-2.648,0.393
H17,0.502,-2.804,1.328
H18,2.052,-0.300,1.153
H19,-0.980,-0.511,1.384
H20,0.129,-0.676,2.730
H21,-0.168,1.714,1.077
H22,0.827,1.570,2.356

Triple bond: C2#C3

O=C[C@@H]1C[C@H]1/C=C\Cl:

atom,x (Å),y (Å),z (Å)
O1,1.062,-3.182,0.232
C2,1.216,-1.986,0.214
C3,0.362,-1.041,-0.528
C4,1.014,0.198,-1.084
C5,0.137,0.322,0.119
C6,-1.193,0.928,-0.010
C7,-1.831,1.623,0.928
Cl8,-1.176,1.929,2.496
H9,2.042,-1.511,0.780
H10,-0.461,-1.483,-1.072
H11,0.636,0.563,-2.027
H12,2.078,0.308,-0.940
H13,0.635,0.476,1.066
H14,-1.709,0.801,-0.955
H15,-2.810,2.050,0.780

Double bonds: O1=C2, C6=C7

CC(=O)C/C=C\[C@@H](O)[S@@](C)=O:

atom,x (Å),y (Å),z (Å)
C1,-0.531,-0.930,-2.829
C2,0.286,-1.004,-1.571
O3,0.012,-1.763,-0.664
C4,1.464,-0.051,-1.461
C5,0.973,1.328,-1.091
C6,0.502,1.660,0.116
C7,0.377,0.727,1.273
O8,0.686,1.325,2.490
S9,-1.416,0.212,1.410
C10,-1.123,-1.256,2.395
O11,-1.935,1.253,2.355
H12,0.058,-1.327,-3.658
H13,-0.764,0.108,-3.063
H14,-1.443,-1.507,-2.721
H15,1.992,-0.009,-2.413
H16,2.140,-0.444,-0.703
H17,0.993,2.086,-1.863
H18,0.166,2.673,0.301
H19,0.957,-0.185,1.142
H20,-0.159,1.694,2.820
H21,-0.673,-2.010,1.751
H22,-2.092,-1.589,2.757
H23,-0.474,-0.990,3.225

Double bonds: C2=O3, C5=C6, S9=O11

FCCC(F)(F)F:

atom,x (Å),y (Å),z (Å)
F1,-1.263,1.486,-1.447
C2,-1.054,0.416,-0.594
C3,0.408,0.410,-0.197
C4,0.731,-0.722,0.736
F5,0.021,-0.648,1.871
F6,2.023,-0.721,1.076
F7,0.464,-1.914,0.184
H8,-1.702,0.541,0.270
H9,-1.326,-0.494,-1.125
H10,0.663,1.340,0.306
H11,1.036,0.306,-1.079